## Electron affinities of radicals (computed, gas phase, 298.15 K, machine-learned potential, ±0.5 kcal/mol)

| radical | anion | electron affinity (kcal/mol) |
| --- | --- | --- |
| [C]#CCNC(=O)C(N)C#C | [C-]#CCNC(=O)C(N)C#C | 79.8 |
| C#CC[N]C(=O)C(N)C#C | C#CC[N-]C(=O)C(N)C#C | 75.8 |
| C#CCNC(=O)[C](N)C#C | C#CCNC(=O)[C-](N)C#C | 32.8 |
| [C]#CC(N)C(=O)NCC#C | [C-]#CC(N)C(=O)NCC#C | 84.2 |
| [C]#CCNC(=O)C(N)C#N | [C-]#CCNC(=O)C(N)C#N | 86.7 |
| C#CC[N]C(=O)C(N)C#N | C#CC[N-]C(=O)C(N)C#N | 85.0 |
| C#CCNC(=O)[C](N)C#N | C#CCNC(=O)[C-](N)C#N | 51.3 |
| C#CCNC(=O)C([NH])C#N | C#CCNC(=O)C([NH-])C#N | 55.9 |
| [C]#CCNC(=O)C(N)C(=O)O | [C-]#CCNC(=O)C(N)C(=O)O | 83.4 |
| C#CC[N]C(=O)C(N)C(=O)O | C#CC[N-]C(=O)C(N)C(=O)O | 88.6 |
| C#CCNC(=O)[C](N)C(=O)O | C#CCNC(=O)[C-](N)C(=O)O | 50.0 |
| C#CCNC(=O)C(N)C([O])=O | C#CCNC(=O)C(N)C(=O)[O-] | 99.1 |